Calculated geometry (gas phase, Å, at the energy minimum)

19
C6H7N3O2S
C 0.977 -0.560 -2.907
C 0.902 -0.494 0.682
H -1.857 -0.399 3.133
H -1.147 1.072 -0.297
O 0.725 -0.397 2.870
C -0.542 0.601 -1.059
N 0.199 -0.026 1.640
H 1.778 -1.110 0.861
N 1.298 -0.793 -1.642
C -0.109 0.252 -3.253
C -0.159 0.068 3.876
H -0.328 1.134 3.717
H -1.526 1.302 -4.691
C 0.534 -0.214 -0.706
O -1.350 -0.642 3.912
S -0.478 0.512 -4.949
H 1.589 -1.024 -3.669
H 0.363 -0.118 4.809
N -0.869 0.836 -2.327
SMILES: OCO/N=C/c1cnc(S)cn1